## Enthalpies of isomers, calculated (isolated molecules, 298.15 K)

### C14H14O (±0.7 kcal/mol)

isomer	enthalpy above the lowest of these (kcal/mol)
OCCc1ccc(-c2ccccc2)cc1	0.0
c1ccc(COCc2ccccc2)cc1	13.1

### C9H13F3O2 (±0.2 kcal/mol)

isomer	enthalpy above the lowest of these (kcal/mol)
FC(F)(F)O[C@H]1OC[C@@H]2CCCC[C@@H]21	0.0
FC(F)(F)O[C@H]1OC[C@H]2CCCC[C@H]21	1.4
FC(F)(F)O[C@H]1OC[C@@H]2CCCC[C@H]21	0.5
FC(F)(F)O[C@H]1OC[C@H]2CCCC[C@@H]21	1.8